Calculated effects of one substituent (gas phase, 298.15 K, machine-learned potential, ±0.6 kcal/mol)

Bond dissociation enthalpy:

substituent: molecule; product; bond dissociation enthalpy (kcal/mol)
- vinyl: C=CCCc1cccc(O)c1; [CH2]C=C + [CH2]c1cccc(O)c1; 62.8
- acetamido: CC(=O)NCCc1cccc(O)c1; [CH2]NC(C)=O + [CH2]c1cccc(O)c1; 72.6
- cyclopropyl: Oc1cccc(CCC2CC2)c1; [CH2]c1cccc(O)c1 + [CH2]C1CC1; 74.8
- benzyl: Oc1cccc(CCCc2ccccc2)c1; [CH2]c1cccc(O)c1 + [CH2]Cc1ccccc1; 78.7
- trifluoromethyl: Oc1cccc(CCC(F)(F)F)c1; [CH2]c1cccc(O)c1 + [CH2]C(F)(F)F; 81.0

substituent: molecule; product; bond dissociation enthalpy (kcal/mol)
- methylthio: CSc1cccc(OCC(C)=O)c1; CSc1cccc([O])c1 + [CH2]C(C)=O; 59.5
- isopropyl: CC(=O)COc1cccc(C(C)C)c1; [CH2]C(C)=O + CC(C)c1cccc([O])c1; 59.9
- mercapto: CC(=O)COc1cccc(S)c1; [CH2]C(C)=O + [O]c1cccc(S)c1; 60.0
- vinyl: C=Cc1cccc(OCC(C)=O)c1; C=Cc1cccc([O])c1 + [CH2]C(C)=O; 60.7
- nitro: CC(=O)COc1cccc([N+](=O)[O-])c1; [CH2]C(C)=O + [O]c1cccc([N+](=O)[O-])c1; 62.0

Deprotonation enthalpy:

substituent: molecule; product; deprotonation enthalpy (kcal/mol)
- phenyl: O=C(Cc1ccccc1)Nc1cccc(CO)c1; O=C([CH-]c1ccccc1)Nc1cccc(CO)c1; 351.4
- vinyl: C=CCC(=O)Nc1cccc(CO)c1; C=C[CH-]C(=O)Nc1cccc(CO)c1; 352.3
- acetamido: CC(=O)NCC(=O)Nc1cccc(CO)c1; CC(=O)N[CH-]C(=O)Nc1cccc(CO)c1; 355.0
- acetoxy: CC(=O)OCC(=O)Nc1cccc(CO)c1; CC(=O)O[CH-]C(=O)Nc1cccc(CO)c1; 359.8
- dimethylamino: CN(C)CC(=O)Nc1cccc(CO)c1; CN(C)[CH-]C(=O)Nc1cccc(CO)c1; 364.4